Computed enthalpies of homolysis (isolated molecules, 298.15 K, machine-learned potential, ±0.02 eV)

NN1CCC(S)CC1=O

bond: radicals formed, enthalpy of homolysis (eV)
C-S: NN1CC[CH]CC1=O + [SH] (sulfanyl radical), 3.207
N-N: [NH2] (amino radical) + O=C1CC(S)CC[N]1, 3.286
N-H: [NH]N1CCC(S)CC1=O + [H] (hydrogen atom), 3.606
S-H: NN1CCC([S])CC1=O + [H] (hydrogen atom), 3.814
C-H: NN1[CH]CC(S)CC1=O + [H] (hydrogen atom), 3.981
C-H: NN1CC[C](S)CC1=O + [H] (hydrogen atom), 4.034
C-H: NN1CCC(S)[CH]C1=O + [H] (hydrogen atom), 4.051
C-H: NN1C[CH]C(S)CC1=O + [H] (hydrogen atom), 4.282

O=C1CC(Br)CCN1

C-Br: O=C1C[CH]CCN1 + [Br] (bromine atom), 3.051
C-H: O=C1CC(Br)C[CH]N1 + [H] (hydrogen atom), 3.954
C-H: O=C1[CH]C(Br)CCN1 + [H] (hydrogen atom), 4.012
C-H: O=C1C[C](Br)CCN1 + [H] (hydrogen atom), 4.220
C-H: O=C1CC(Br)[CH]CN1 + [H] (hydrogen atom), 4.311
N-H: O=C1CC(Br)CC[N]1 + [H] (hydrogen atom), 4.690

O=C1CC(CO)CCN1

C-C: O=C1C[CH]CCN1 + [CH2]O, 3.734
C-H: O=C1CC(CO)C[CH]N1 + [H] (hydrogen atom), 3.954
C-H: O=C1[CH]C(CO)CCN1 + [H] (hydrogen atom), 4.110
C-O: [CH2]C1CCNC(=O)C1 + [OH] (hydroxyl radical), 4.121
C-H: O=C1CC([CH]O)CCN1 + [H] (hydrogen atom), 4.130
C-H: O=C1C[C](CO)CCN1 + [H] (hydrogen atom), 4.247
C-H: O=C1CC(CO)[CH]CN1 + [H] (hydrogen atom), 4.348
O-H: [O]CC1CCNC(=O)C1 + [H] (hydrogen atom), 4.554
N-H: O=C1CC(CO)CC[N]1 + [H] (hydrogen atom), 4.673

O=C1CC(Cl)CCN1

C-Cl: O=C1C[CH]CCN1 + [Cl] (chlorine atom), 3.666
C-H: O=C1CC(Cl)C[CH]N1 + [H] (hydrogen atom), 3.959
C-H: O=C1[CH]C(Cl)CCN1 + [H] (hydrogen atom), 4.092
C-H: O=C1C[C](Cl)CCN1 + [H] (hydrogen atom), 4.186
C-H: O=C1CC(Cl)[CH]CN1 + [H] (hydrogen atom), 4.307
N-H: O=C1CC(Cl)CC[N]1 + [H] (hydrogen atom), 4.693

O=C1CC(O)CCN1

C-H: O=C1CC(O)C[CH]N1 + [H] (hydrogen atom), 3.974
C-H: O=C1C[C](O)CCN1 + [H] (hydrogen atom), 4.110
C-O: O=C1C[CH]CCN1 + [OH] (hydroxyl radical), 4.150
C-H: O=C1[CH]C(O)CCN1 + [H] (hydrogen atom), 4.154
C-H: O=C1CC(O)[CH]CN1 + [H] (hydrogen atom), 4.398
O-H: [O]C1CCNC(=O)C1 + [H] (hydrogen atom), 4.639
N-H: O=C1CC(O)CC[N]1 + [H] (hydrogen atom), 4.661

O=C1CC(O)CCN1O

N-O: O=C1CC(O)CC[N]1 + [OH] (hydroxyl radical), 3.105
O-H: [O]N1CCC(O)CC1=O + [H] (hydrogen atom), 3.635
C-H: O=C1CC(O)C[CH]N1O + [H] (hydrogen atom), 4.002
C-H: O=C1C[C](O)CCN1O + [H] (hydrogen atom), 4.122
C-O: O=C1C[CH]CCN1O + [OH] (hydroxyl radical), 4.155
C-H: O=C1[CH]C(O)CCN1O + [H] (hydrogen atom), 4.181
C-H: O=C1CC(O)[CH]CN1O + [H] (hydrogen atom), 4.435
O-H: [O]C1CCN(O)C(=O)C1 + [H] (hydrogen atom), 4.662